Computed geometry (gas phase, Å, at the energy minimum)

17
C6H9NO
H -1.198 0.696 -3.176
H -1.728 -0.033 0.233
C 0.922 0.627 -0.516
H 1.596 1.333 -0.990
C -0.335 0.852 -2.545
H -2.280 -0.381 -1.409
O 0.311 -1.940 1.170
H -0.039 -1.062 3.462
H 0.546 0.524 3.110
C 0.622 -0.829 1.554
H -1.157 -1.475 -0.574
H 2.205 0.599 1.120
H 0.486 1.427 -2.951
C -1.428 -0.435 -0.735
C 1.294 0.192 0.698
N 0.461 -0.440 2.852
C -0.280 0.344 -1.302
SMILES: C=C(C)/C=C\C(N)=O

24
C10H11BrO2
C 0.888 -2.915 0.105
H 1.922 -0.384 -0.145
H -1.060 -2.201 -1.700
H -2.156 2.510 2.160
C -0.192 3.005 -0.552
C 0.529 1.814 -0.520
C -0.683 1.133 1.435
H -0.724 -1.677 0.639
C -1.407 2.318 1.405
O 1.998 -3.063 0.540
H 0.006 3.731 -1.328
H -0.904 -0.437 -1.490
Br 1.012 -1.364 -2.754
C 0.156 -1.596 -0.010
C 1.034 -0.444 0.483
H 0.666 -4.739 -0.230
C 0.292 0.864 0.472
O 0.127 -3.943 -0.326
H -1.727 4.180 0.381
H -0.871 0.409 2.219
C -1.164 3.258 0.408
C -0.399 -1.393 -1.411
H 1.375 -0.682 1.490
H 1.282 1.617 -1.273
SMILES: O=C(O)[C@H](CBr)Cc1ccccc1

31
C13H13N3O2
H 3.728 -0.584 -1.918
O -5.565 0.866 2.864
C -3.191 1.521 1.739
N 0.508 2.310 -0.042
C 2.493 1.532 -1.106
C -1.178 0.739 0.657
C -1.963 1.783 1.150
C 0.135 1.027 0.027
C -2.858 -0.853 1.348
N -4.914 -0.082 2.449
H 2.210 -2.265 0.125
H -1.600 2.796 1.066
H 2.580 -2.543 -2.941
C 3.129 -1.897 -0.328
C 2.797 -0.960 -1.487
H 3.706 -2.748 -0.686
C -1.633 -0.577 0.761
H 1.786 -1.036 -3.412
C 1.688 2.545 -0.611
N 0.836 -0.018 -0.421
C 2.019 0.229 -0.990
H 1.068 -2.056 -2.163
H 3.709 -1.388 0.441
H -1.016 -1.376 0.378
H -3.229 -1.861 1.440
H -3.814 2.311 2.127
H 3.448 1.744 -1.564
C -3.615 0.204 1.827
H 1.994 3.582 -0.671
O -5.267 -1.250 2.513
C 2.009 -1.692 -2.571
SMILES: CC(C)c1ccnc(-c2ccc([N+](=O)[O-])cc2)n1

23
C8H11N3O
C 1.233 -0.504 -0.014
H -2.200 1.894 -0.161
N -0.027 -2.569 0.150
H -0.249 2.325 -1.133
O 2.013 -2.443 1.113
C 1.837 1.881 -1.168
H -0.616 -0.680 1.951
C 1.107 -1.912 0.496
C 2.530 -0.096 -0.316
H -2.351 -0.540 1.658
N 2.854 1.068 -0.882
H -0.146 -3.501 0.502
H -1.383 0.917 1.963
H 3.340 -0.777 -0.093
H -2.037 0.920 -1.640
N -1.157 0.044 0.044
H -3.151 0.418 -0.364
H -0.807 -2.051 -0.220
C -2.184 0.874 -0.564
C 0.176 0.382 -0.285
C -1.384 -0.070 1.487
C 0.507 1.594 -0.891
H 2.095 2.824 -1.632
SMILES: CN(C)c1ccncc1C(N)=O

27
C11H11NO3S
C 0.042 -0.062 -2.234
C -2.092 0.111 2.469
H -0.193 2.344 -0.052
C -0.279 0.424 0.897
O 0.354 1.100 -2.328
C 0.476 -0.927 -1.065
C -1.840 2.222 1.313
H -0.332 -1.626 -0.825
C 3.124 -1.018 -2.009
H -0.552 -0.565 -3.009
S 1.746 -2.059 -1.649
H 3.880 -1.681 -2.423
H 3.484 -0.563 -1.091
H -2.626 -0.506 3.177
H -0.631 -1.382 2.007
N -4.620 2.333 3.443
C -0.722 1.724 0.658
C -0.974 -0.374 1.808
C 0.913 -0.137 0.167
C -3.684 1.923 2.898
C -2.527 1.414 2.220
H 1.569 0.674 -0.147
O 1.263 -2.612 -2.880
H -2.182 3.229 1.128
H 1.470 -0.804 0.825
O 2.099 -2.914 -0.557
H 2.833 -0.270 -2.741
SMILES: CS(=O)(=O)[C@H](C=O)Cc1ccc(C#N)cc1